Tautomers (calculated, isolated molecules, 298.15 K, machine-learned potential, ±0.6 kcal/mol)

tautomer A	tautomer B	ΔH (A to B) (kcal/mol)	ΔG (A to B) (kcal/mol)
C=CC1=CC(C=O)=C(C(=O)O)CC1	CCc1ccc(C(=O)O)c(C=O)c1	-29.1	-29.2
C=CC1=CC(C=O)C(C(=O)O)C=C1	CCc1ccc(C(=O)O)c(C=O)c1	-34.0	-34.1
C=CC1=CCC(C(=O)O)C(C=O)=C1	CCc1ccc(C(=O)O)c(C=O)c1	-27.9	-29.0
C=CC1=CCC(=C(O)O)C(C=O)=C1	CCc1ccc(C(=O)O)c(C=O)c1	-42.1	-43.1
C=CC1=CCC(C(=O)OC)CC1=S	CCc1ccc(C(=O)OC)cc1S	-32.3	-32.6
C=CC1=CCC(=C(O)OC)CC1=S	CCc1ccc(C(=O)OC)cc1S	-59.0	-58.9
C=CC1=CCC(C(=O)OC)C=C1S	CCc1ccc(C(=O)OC)cc1S	-37.2	-37.1
C=CC1=C(S)CC(C(=O)OC)=CC1	CCc1ccc(C(=O)OC)cc1S	-29.9	-29.2